Distorted molecules: calculated positions (Å) and forces (eV/Å, ±0.009); atoms in the order of the SMILES, hydrogens last

C=C/C=C/[C@@H]1C[C@@H]1Oc1ccccc1:

Energy above the relaxed shape: 7.55 eV

atom x y z Fx Fy Fz
C1 3.94 -1.38 -1.54 0.14 12.85 3.32
C2 2.85 -0.33 -1.46 7.89 -7.94 -1.28
C3 1.65 -0.72 -1.79 -7.36 0.31 0.14
C4 0.58 0.03 -1.40 -3.85 -5.60 -3.32
C5 -0.94 -0.42 -1.71 5.22 3.19 -1.57
C6 -1.83 0.84 -2.52 -7.84 -12.62 -0.75
C7 -1.99 0.36 -1.21 -3.12 -2.45 8.21
O8 -1.66 1.14 0.01 -0.73 1.66 -2.90
C9 -1.25 0.64 1.19 0.50 4.82 -0.53
C10 -1.07 -0.67 1.37 0.11 -3.44 1.97
C11 -0.62 -1.03 2.68 0.27 1.84 0.87
C12 -0.38 0.11 3.70 -0.85 -6.49 -1.95
C13 -0.68 1.41 3.43 0.39 -2.07 -2.95
C14 -0.96 1.76 2.11 -0.31 -6.01 0.87
H15 4.95 -0.79 -1.28 -1.97 -1.80 -0.51
H16 4.08 -2.28 -1.83 -0.34 -5.80 -1.92
H17 2.93 0.62 -1.20 1.45 3.88 1.49
H18 1.32 -1.61 -2.20 0.46 -2.01 -0.79
H19 0.60 0.94 -1.12 0.74 5.95 2.41
H20 -0.92 -1.38 -2.07 -0.93 -2.25 -0.84
H21 -2.75 0.41 -3.21 2.89 1.71 1.44
H22 -1.38 1.60 -2.59 6.18 10.49 -1.94
H23 -2.86 -0.30 -0.78 0.81 1.36 -1.76
H24 -1.40 -1.41 0.57 0.73 0.96 1.28
H25 -0.51 -2.15 2.94 0.00 2.07 -0.11
H26 -0.16 -0.39 4.64 0.09 1.08 0.19
H27 -0.63 2.03 4.22 0.23 2.80 2.40
H28 -1.13 2.71 1.90 -0.82 3.54 -1.48

CP(C)C(=O)CCC(=O)CC#N:

Energy above the relaxed shape: 2.36 eV

atom x y z Fx Fy Fz
C1 2.15 -1.76 -1.89 0.15 -0.05 -0.06
P2 2.26 -0.01 -1.35 -0.78 -0.61 0.69
C3 1.39 0.85 -2.73 -0.10 0.04 0.03
C4 0.91 -0.04 -0.09 -1.16 -5.65 3.15
O5 0.56 -1.35 0.71 1.82 7.22 -4.28
C6 0.19 1.27 0.21 0.01 -0.99 0.38
C7 -0.75 1.10 1.39 -0.08 0.08 0.13
C8 -1.83 0.09 1.07 0.00 -0.13 -0.01
O9 -2.34 0.02 -0.02 0.00 0.06 0.00
C10 -2.26 -0.87 2.18 -0.01 0.01 0.01
C11 -2.44 -0.19 3.46 -0.02 0.03 0.06
N12 -2.57 0.38 4.45 0.01 -0.03 -0.05
H13 1.15 -2.03 -2.20 0.02 0.05 0.03
H14 2.85 -1.92 -2.71 0.01 0.00 -0.02
H15 2.45 -2.39 -1.05 -0.03 0.03 0.02
H16 0.41 0.42 -2.93 0.05 0.00 0.02
H17 2.01 0.76 -3.62 0.03 -0.02 0.04
H18 1.28 1.91 -2.50 0.00 0.02 0.00
H19 0.93 2.05 0.39 0.07 -0.05 0.01
H20 -0.37 1.56 -0.68 -0.01 -0.08 -0.05
H21 -0.20 0.78 2.28 0.01 0.00 -0.05
H22 -1.24 2.04 1.63 -0.01 0.02 -0.01
H23 -1.46 -1.61 2.28 0.02 0.03 -0.03
H24 -3.17 -1.37 1.88 0.00 0.01 0.00